Calculated tautomeric equilibria (gas phase, 298.15 K, ±0.014 to 0.04 eV)

tautomer A                                  tautomer B                              ΔH (A to B) (eV)  ΔG (A to B) (eV)
C=C(O)CCCS                                  CC(=O)CCCS                              -0.515            -0.555
CC(O)=CCCS                                  CC(=O)CCCS                              -0.443            -0.479
CCC1CCC(=O)C(=C(C)O)C1                      CCC1CCC(=O)C(C(C)=O)C1                  0.097             0.069
CCC1CC=C(O)C(C(C)=O)C1                      CCC1CCC(=O)C(C(C)=O)C1                  -0.389            -0.421
C=C(O)C1=C(O)CCC(CC)C1                      CCC1CCC(=O)C(C(C)=O)C1                  -0.630            -0.680
CCC1CC=C(O)C(=C(C)O)C1                      CCC1CCC(=O)C(C(C)=O)C1                  -0.624            -0.642
COC(=O)C1=C(O)CCC(O)C1                      COC(=O)C1CC(O)CCC1=O                    0.085             0.081
COC(O)=C1CC(O)CC=C1O                        COC(=O)C1CC(O)CCC1=O                    -1.220            -1.197
COC(=O)C1CC(O)CC=C1O                        COC(=O)C1CC(O)CCC1=O                    -0.402            -0.404
CC(O)=NN1CC(N)CC1=O                         CC(=O)NN1CC(N)CC1=O                     -0.163            -0.202
C=C(O)NN1CC(N)C=C1O                         CC(=O)NN1CC(N)CC1=O                     -1.968            -1.995
CC(=O)NN1CC(N)C=C1O                         CC(=O)NN1CC(N)CC1=O                     -1.066            -1.071
CC(O)=NN1CC(N)C=C1O                         CC(=O)NN1CC(N)CC1=O                     -1.258            -1.276
CC(C=C(O)O)CCC(F)(F)F                       CC(CCC(F)(F)F)CC(=O)O                   -1.060            -1.082
CC=C1C=NC=CN1                               CCc1cnccn1                              -0.865            -0.842
N#Cc1ncoc1C(O)=Cc1cnsn1                     N#Cc1ncoc1C(=O)Cc1cnsn1                 0.129             0.091
N#Cc1ncoc1C(=O)C=C1C=NSN1                   N#Cc1ncoc1C(=O)Cc1cnsn1                 -0.405            -0.444
C=C(C)C1=C(O)N=C(O)C1P(C)C                  C=C(C)C1C(=O)NC(=O)C1P(C)C              -1.190            -1.192
C=C(C)C1C(=O)NC(O)=C1P(C)C                  C=C(C)C1C(=O)NC(=O)C1P(C)C              -0.769            -0.754
C=C(C)C1C(=O)N=C(O)C1P(C)C                  C=C(C)C1C(=O)NC(=O)C1P(C)C              -0.740            -0.749
CC(C)C1=C(P(C)C)C(=O)NC1=O                  C=C(C)C1C(=O)NC(=O)C1P(C)C              0.108             0.128
CC=C(O)N(C)CS(C)(=O)=O                      CCC(=O)N(C)CS(C)(=O)=O                  -1.006            -1.044
C=Cc1cc[nH]n1                               C=Cc1ccn[nH]1                           0.028             0.015
CC=C1C=CN=N1                                C=Cc1ccn[nH]1                           -0.870            -0.875
C=CC1CC1C=C(O)O                             C=CC1CC1CC(=O)O                         -1.044            -1.030
CCCC(C=C(C)O)c1c(OC(F)(F)F)s[nH]c1=NC(C)=O  CCCC(CC(C)=O)c1c(NC(C)=O)nsc1OC(F)(F)F  -0.638            -0.679
C=C(O)Nc1nsc(OC(F)(F)F)c1C(C=C(C)O)CCC      CCCC(CC(C)=O)c1c(NC(C)=O)nsc1OC(F)(F)F  -1.265            -1.289
CCCC(CC(C)=O)c1c(N=C(C)O)nsc1OC(F)(F)F      CCCC(CC(C)=O)c1c(NC(C)=O)nsc1OC(F)(F)F  -0.077            -0.058
C=C(O)CC(CCC)c1c(OC(F)(F)F)s[nH]c1=NC(=C)O  CCCC(CC(C)=O)c1c(NC(C)=O)nsc1OC(F)(F)F  -1.935            -1.989